Geometry (calculated, isolated molecules, Å, at the energy minimum)

32
C12H13F3N2O2
C -0.63 0.72 -1.52
C 1.32 -0.46 -0.07
H 2.19 -0.20 3.14
H 2.09 -1.76 1.45
C 2.48 -1.08 0.69
C -1.04 0.02 -0.40
H -2.65 -0.97 0.55
C 0.71 0.81 -1.87
C -2.82 1.15 0.93
H -3.11 -0.03 -0.86
F -2.93 1.60 -3.94
O -1.59 1.42 -2.27
H -2.67 2.09 0.41
C -0.34 -1.31 1.54
C 2.53 0.55 2.42
H -0.90 -2.44 3.43
N 1.67 0.23 -1.16
H 4.13 -2.12 0.25
H -3.86 1.09 1.24
C -2.47 -0.03 0.02
H 3.58 -1.17 -0.97
H 3.22 1.23 2.90
C -0.01 -0.58 0.35
C -1.94 0.88 -3.45
O 3.23 -0.06 1.35
F -0.94 0.88 -4.33
H -2.20 1.14 1.82
N 3.30 -1.79 -0.22
H 1.66 1.11 2.07
H 1.01 1.38 -2.74
F -2.35 -0.39 -3.33
C -0.64 -1.90 2.55
SMILES: C#Cc1c([C@@H](N)OC)ncc(OC(F)(F)F)c1CC